**Bond dissociation enthalpies, calculated (isolated molecules, 298.15 K, ±2 kJ/mol)**

**COC(=O)COC(=O)NCCO**

bond: radicals formed; bond dissociation enthalpy (kJ/mol)
- C-O: [CH3] (methyl radical) + [O]C(=O)COC(=O)NCCO; 380.2
- C-O: C[O] (methoxy radical) + O=[C]COC(=O)NCCO; 427.4
- C-C: CO[C]=O + [CH2]OC(=O)NCCO; 388.6
- C-O: [CH2]C(=O)OC + [O]C(=O)NCCO; 356.2
- C-O: COC(=O)C[O] + O=[C]NCCO; 432.3
- C-N: COC(=O)CO[C]=O + [NH]CCO; 438.7
- C-N: COC(=O)COC([NH])=O + [CH2]CO; 418.4
- C-C: [CH2]NC(=O)OCC(=O)OC + [CH2]O; 351.7
- C-O: [CH2]CNC(=O)OCC(=O)OC + [OH] (hydroxyl radical); 408.3
- C-H: [CH2]OC(=O)COC(=O)NCCO + [H] (hydrogen atom); 419.5
- C-H: COC(=O)[CH]OC(=O)NCCO + [H] (hydrogen atom); 393.4
- N-H: COC(=O)COC(=O)[N]CCO + [H] (hydrogen atom); 454.0
- C-H: COC(=O)COC(=O)N[CH]CO + [H] (hydrogen atom); 404.3
- C-H: COC(=O)COC(=O)NC[CH]O + [H] (hydrogen atom); 398.3
- O-H: COC(=O)COC(=O)NCC[O] + [H] (hydrogen atom); 448.1

**COC(=O)COC(=O)NCCl**

- C-O: [CH3] (methyl radical) + [O]C(=O)COC(=O)NCCl; 376.6
- C-O: C[O] (methoxy radical) + O=[C]COC(=O)NCCl; 421.1
- C-C: CO[C]=O + [CH2]OC(=O)NCCl; 381.8
- C-O: [CH2]C(=O)OC + [O]C(=O)NCCl; 354.7
- C-O: COC(=O)C[O] + O=[C]NCCl; 430.5
- C-N: COC(=O)CO[C]=O + [NH]CCl; 431.7
- C-N: COC(=O)COC([NH])=O + [CH2]Cl; 400.3
- C-Cl: [CH2]NC(=O)OCC(=O)OC + [Cl] (chlorine atom); 330.9
- C-H: [CH2]OC(=O)COC(=O)NCCl + [H] (hydrogen atom); 418.5
- C-H: COC(=O)[CH]OC(=O)NCCl + [H] (hydrogen atom); 395.0
- N-H: COC(=O)COC(=O)[N]CCl + [H] (hydrogen atom); 463.7
- C-H: COC(=O)COC(=O)N[CH]Cl + [H] (hydrogen atom); 401.2

**COC(=O)COC(=O)NCN**

- C-O: [CH3] (methyl radical) + NCNC(=O)OCC([O])=O; 371.7
- C-O: C[O] (methoxy radical) + NCNC(=O)OC[C]=O; 417.3
- C-C: CO[C]=O + [CH2]OC(=O)NCN; 377.4
- C-O: [CH2]C(=O)OC + NCNC([O])=O; 347.6
- C-O: COC(=O)C[O] + NCN[C]=O; 421.6
- C-N: COC(=O)CO[C]=O + [NH]CN; 431.8
- C-N: COC(=O)COC([NH])=O + [CH2]N; 387.2
- C-N: [CH2]NC(=O)OCC(=O)OC + [NH2] (amino radical); 347.5
- C-H: [CH2]OC(=O)COC(=O)NCN + [H] (hydrogen atom); 416.6
- C-H: COC(=O)[CH]OC(=O)NCN + [H] (hydrogen atom); 388.7
- N-H: COC(=O)COC(=O)[N]CN + [H] (hydrogen atom); 454.9
- C-H: COC(=O)COC(=O)N[CH]N + [H] (hydrogen atom); 386.4
- N-H: COC(=O)COC(=O)NC[NH] + [H] (hydrogen atom); 425.3

**COC(=O)COC(=O)NCN(C)C**

- C-O: [CH3] (methyl radical) + CN(C)CNC(=O)OCC([O])=O; 373.9
- C-O: C[O] (methoxy radical) + CN(C)CNC(=O)OC[C]=O; 419.9
- C-C: CO[C]=O + [CH2]OC(=O)NCN(C)C; 380.5
- C-O: [CH2]C(=O)OC + CN(C)CNC([O])=O; 348.1
- C-O: COC(=O)C[O] + CN(C)CN[C]=O; 422.7
- C-N: COC(=O)CO[C]=O + CN(C)C[NH]; 436.4
- C-N: COC(=O)COC([NH])=O + [CH2]N(C)C; 382.4
- C-N: [CH2]NC(=O)OCC(=O)OC + C[N]C; 321.2
- C-N: C[N]CNC(=O)OCC(=O)OC + [CH3] (methyl radical); 344.8
- C-H: [CH2]OC(=O)COC(=O)NCN(C)C + [H] (hydrogen atom); 417.7
- C-H: COC(=O)[CH]OC(=O)NCN(C)C + [H] (hydrogen atom); 387.7
- N-H: COC(=O)COC(=O)[N]CN(C)C + [H] (hydrogen atom); 450.2
- C-H: COC(=O)COC(=O)N[CH]N(C)C + [H] (hydrogen atom); 394.3
- C-H: [CH2]N(C)CNC(=O)OCC(=O)OC + [H] (hydrogen atom); 391.2